# Conformers, computed (gas phase, atoms numbered as in the SMILES, hydrogens last, ±0.1 kcal/mol)

## C[C@]12CCCC[C@@]1(CN(C#N)c1nccnn1)NCN[C@@H]2Cl

{"conformer": "1", "shape": "C6-C7-C8-N9 40°; C7-C8-N9-C10 62°; C8-N9-C12-N13 0°; C1 on C2 equatorial; C21 on C2 axial; C8 on C7 axial; N18 on C7 equatorial; C1 on C2 axial; C3 on C2 equatorial; C6 on C7 axial; C8 on C7 equatorial; Cl22 on C21 equatorial", "relative_energy_kcal_per_mol": 0.00}
{"conformer": "2", "shape": "C6-C7-C8-N9 166°; C7-C8-N9-C10 -76°; C8-N9-C12-N13 -5°; C1 on C2 equatorial; C21 on C2 axial; C8 on C7 axial; N18 on C7 equatorial; C1 on C2 axial; C3 on C2 equatorial; C6 on C7 axial; C8 on C7 equatorial; Cl22 on C21 equatorial", "relative_energy_kcal_per_mol": 2.45}
{"conformer": "3", "shape": "C6-C7-C8-N9 60°; C7-C8-N9-C10 82°; C8-N9-C12-N13 -175°", "relative_energy_kcal_per_mol": 3.24}
{"conformer": "4", "shape": "C6-C7-C8-N9 61°; C7-C8-N9-C10 -90°; C8-N9-C12-N13 174°", "relative_energy_kcal_per_mol": 6.41}

## C[C@]12CCCC[C@]1(Cl)[C@@H](CN)[C@H]2CN

{"conformer": "1", "shape": "C7-C9-C10-N11 -178°; C9-C10-N11-H29 -76°; C9-C12-C13-N14 -81°; C12-C13-N14-H34 -68°; C1 on C2 axial; C12 on C2 equatorial; Cl8 on C7 axial; C9 on C7 equatorial", "relative_energy_kcal_per_mol": 0.00}
{"conformer": "2", "shape": "C7-C9-C10-N11 -62°; C9-C10-N11-H29 -172°; C9-C12-C13-N14 176°; C12-C13-N14-H34 56°; C1 on C2 axial; C12 on C2 equatorial; Cl8 on C7 axial; C9 on C7 equatorial", "relative_energy_kcal_per_mol": 0.58}
{"conformer": "3", "shape": "C7-C9-C10-N11 -179°; C9-C10-N11-H29 180°; C9-C12-C13-N14 -82°; C12-C13-N14-H34 -69°; C1 on C2 axial; C12 on C2 equatorial; Cl8 on C7 axial; C9 on C7 equatorial; hydrogen bond N14-H···N11 2.29 Å", "relative_energy_kcal_per_mol": 0.80}
{"conformer": "4", "shape": "C7-C9-C10-N11 -60°; C9-C10-N11-H29 -54°; C9-C12-C13-N14 176°; C12-C13-N14-H34 -61°; C1 on C2 axial; C12 on C2 equatorial; Cl8 on C7 axial; C9 on C7 equatorial", "relative_energy_kcal_per_mol": 1.02}
{"conformer": "5", "shape": "C7-C9-C10-N11 -59°; C9-C10-N11-H29 -54°; C9-C12-C13-N14 -78°; C12-C13-N14-H34 -53°; C1 on C2 axial; C12 on C2 equatorial; Cl8 on C7 axial; C9 on C7 equatorial", "relative_energy_kcal_per_mol": 1.45}

## C[C@]12CCCC[C@]1(Cl)[C@@H](CN)[C@@H]2CN

{"conformer": "1", "shape": "C7-C9-C10-N11 -171°; C9-C10-N11-H29 -179°; C9-C12-C13-N14 76°; C12-C13-N14-H34 66°; C1 on C2 axial; C12 on C2 equatorial; Cl8 on C7 axial; C9 on C7 equatorial; hydrogen bond N11-H···N14 2.26 Å", "relative_energy_kcal_per_mol": 0.00}
{"conformer": "2", "shape": "C7-C9-C10-N11 -61°; C9-C10-N11-H29 -172°; C9-C12-C13-N14 -170°; C12-C13-N14-H34 -60°; C1 on C2 axial; C12 on C2 equatorial; Cl8 on C7 axial; C9 on C7 equatorial", "relative_energy_kcal_per_mol": 0.09}
{"conformer": "3", "shape": "C7-C9-C10-N11 -174°; C9-C10-N11-H29 69°; C9-C12-C13-N14 75°; C12-C13-N14-H34 -51°; C1 on C2 axial; C12 on C2 equatorial; Cl8 on C7 axial; C9 on C7 equatorial; hydrogen bond N14-H···N11 2.27 Å", "relative_energy_kcal_per_mol": 0.30}
{"conformer": "4", "shape": "C7-C9-C10-N11 -59°; C9-C10-N11-H29 -56°; C9-C12-C13-N14 68°; C12-C13-N14-H34 64°; C1 on C2 axial; C12 on C2 equatorial; Cl8 on C7 axial; C9 on C7 equatorial", "relative_energy_kcal_per_mol": 1.05}
{"conformer": "5", "shape": "C7-C9-C10-N11 -60°; C9-C10-N11-H29 -54°; C9-C12-C13-N14 -174°; C12-C13-N14-H34 58°; C1 on C2 axial; C12 on C2 equatorial; Cl8 on C7 axial; C9 on C7 equatorial", "relative_energy_kcal_per_mol": 1.07}